## Reaction enthalpies from bond strengths (calculated, isolated molecules, 298.15 K, bond dissociation enthalpies in kcal/mol, from a machine-learned potential, ±0.5 kcal/mol)

COc1ncc([N+](=O)[O-])cn1 + hydrogen bromide (Br) → COc1ncc(Br)cn1 + O=[NH+][O-]; broken C-N in COc1ncc([N+](=O)[O-])cn1 73.5, Br-H in hydrogen bromide (Br) 87.2; formed C-Br in COc1ncc(Br)cn1 83.1, N-H in O=[NH+][O-] 70.4; ΔH 160.7 - 153.5 = 7.2 kcal/mol